## Calculated tautomers (gas phase, 298.15 K, ±0.5 kcal/mol)

| tautomer A | tautomer B | ΔH (A to B) (kcal/mol) | ΔG (A to B) (kcal/mol) | B at equilibrium (%) |
| --- | --- | --- | --- | --- |
| O=C1CSC([N+](=O)[O-])=N1 | O=[N+]([O-])c1nc(O)cs1 | -4.1 | -3.6 | >99 |
| C=C(O)NCC=NCOC(C)=O | CC(=O)NCC=NCOC(C)=O | -27.1 | -28.1 | >99 |
| C=C(O)NCC=NCOC(=C)O | CC(=O)NCC=NCOC(C)=O | -51.9 | -53.8 | >99 |
| C=C(O)OCN=CCNC(C)=O | CC(=O)NCC=NCOC(C)=O | -27.0 | -28.0 | >99 |
| C=C(O)OCN=CCN=C(C)O | CC(=O)NCC=NCOC(C)=O | -38.4 | -40.7 | >99 |
| C=C(S)OCOC(F)(F)F | CC(=S)OCOC(F)(F)F | -13.1 | -13.4 | >99 |
| CC(CO)CC=CO | CC(CO)CCC=O | -6.8 | -7.2 | >99 |
| OC(O)=CNc1cccc(-c2ccccc2)c1 | O=C(O)CNc1cccc(-c2ccccc2)c1 | -21.5 | -21.6 | >99 |
| OC(O)C=Nc1cccc(-c2ccccc2)c1 | O=C(O)CNc1cccc(-c2ccccc2)c1 | -22.0 | -21.9 | >99 |
| COCOC(O)=NC=C(O)O | COCOC(=O)NCC(=O)O | -37.0 | -36.1 | >99 |
| COCOC(O)=NCC(=O)O | COCOC(=O)NCC(=O)O | -18.1 | -17.2 | >99 |
| COCOC(=O)NC=C(O)O | COCOC(=O)NCC(=O)O | -19.2 | -19.1 | >99 |
| COC(=O)c1cccc(OC=CO)c1 | COC(=O)c1cccc(OCC=O)c1 | -4.7 | -4.9 | >99 |
| CC#CCC(O)=C[Si](C)(C)C | CC#CC=C(O)C[Si](C)(C)C | -6.7 | -6.6 | >99 |
| CC#CCC(=O)C[Si](C)(C)C | CC#CC=C(O)C[Si](C)(C)C | 4.5 | 4.5 | <1 |